Distorted molecules, computed positions (Å), displacements from the relaxed shape (Å), forces (eV/Å, ±0.009) and work on the way back, half of force times distance (eV). Atoms in the order of the SMILES, hydrogens last

## C=CC[C@H]1C=CCC[C@@H]1c1cccs1

| atom | x (Å) | y (Å) | z (Å) | dx (Å) | dy (Å) | dz (Å) | Fx (eV/Å) | Fy (eV/Å) | Fz (eV/Å) | work (eV) |
| --- | --- | --- | --- | --- | --- | --- | --- | --- | --- | --- |
| C1 | 1.689 | 0.117 | -2.637 | -0.063 | -0.009 | 0.037 | 0.621 | -0.820 | -3.977 | 0.089 |
| C2 | 1.752 | 0.859 | -1.589 | -0.031 | 0.004 | -0.030 | 0.151 | 0.139 | 3.166 | 0.050 |
| C3 | 1.906 | 0.303 | -0.203 | -0.028 | 0.017 | -0.021 | 1.613 | -0.898 | 0.057 | 0.031 |
| C4 | 0.848 | 0.622 | 0.762 | 0.072 | -0.032 | 0.003 | -3.825 | 0.540 | -0.559 | 0.147 |
| C5 | 0.739 | 2.092 | 0.965 | 0.036 | -0.050 | -0.007 | -1.400 | 3.794 | 0.265 | 0.121 |
| C6 | -0.433 | 2.900 | 0.996 | 0.001 | 0.062 | -0.026 | 2.687 | -7.507 | -0.037 | 0.231 |
| C7 | -1.759 | 2.161 | 0.947 | 0.030 | -0.041 | 0.033 | -1.447 | 2.631 | -0.362 | 0.082 |
| C8 | -1.731 | 0.661 | 1.091 | -0.020 | -0.030 | -0.004 | 1.266 | 0.557 | 0.244 | 0.022 |
| C9 | -0.625 | 0.057 | 0.211 | -0.055 | -0.049 | -0.050 | 1.844 | 0.831 | 3.976 | 0.170 |
| C10 | -0.649 | -1.412 | 0.289 | -0.058 | -0.021 | 0.060 | 0.249 | 0.948 | -0.971 | 0.046 |
| C11 | -0.753 | -2.133 | -0.847 | -0.005 | 0.074 | 0.010 | -0.169 | -4.317 | 2.593 | 0.146 |
| C12 | -0.746 | -3.552 | -0.502 | -0.028 | 0.040 | 0.028 | 1.140 | -1.957 | 0.326 | 0.051 |
| C13 | -0.471 | -3.857 | 0.913 | 0.066 | -0.051 | 0.107 | -1.573 | 5.692 | -6.388 | 0.539 |
| S14 | -0.450 | -2.343 | 1.702 | -0.046 | -0.014 | 0.036 | 0.234 | 0.079 | 0.670 | -0.006 |
| H15 | 1.799 | -0.963 | -2.613 | -0.037 | -0.010 | 0.026 | -0.161 | 0.157 | 0.088 | -0.003 |
| H16 | 1.737 | 0.607 | -3.652 | 0.091 | 0.019 | -0.007 | -0.419 | -0.734 | 1.110 | 0.030 |
| H17 | 1.684 | 1.910 | -1.627 | -0.002 | -0.023 | 0.003 | -0.029 | 1.130 | -0.288 | 0.013 |
| H18 | 2.056 | -0.765 | -0.164 | 0.036 | 0.036 | 0.079 | -0.358 | -0.723 | -0.754 | 0.049 |
| H19 | 2.863 | 0.574 | 0.251 | 0.002 | -0.086 | -0.013 | 0.151 | 0.775 | -0.213 | 0.032 |
| H20 | 0.993 | 0.151 | 1.717 | -0.001 | -0.029 | -0.007 | 0.329 | -0.407 | 0.433 | -0.004 |
| H21 | 1.721 | 2.647 | 1.048 | 0.073 | -0.016 | -0.034 | -1.051 | -0.638 | -0.084 | 0.032 |
| H22 | -0.359 | 3.887 | 1.146 | 0.033 | -0.026 | -0.008 | 0.093 | 3.458 | 0.392 | 0.045 |
| H23 | -2.457 | 2.646 | 1.715 | 0.001 | 0.009 | 0.057 | 0.800 | -0.740 | -0.917 | 0.029 |
| H24 | -2.185 | 2.475 | -0.043 | 0.041 | 0.035 | 0.018 | -0.083 | -0.476 | 0.640 | 0.004 |
| H25 | -2.664 | 0.207 | 0.821 | -0.010 | -0.014 | 0.007 | -0.652 | -0.074 | -0.070 | -0.004 |
| H26 | -1.544 | 0.460 | 2.158 | -0.009 | 0.003 | 0.009 | 0.054 | -0.331 | -0.310 | 0.002 |
| H27 | -0.714 | 0.389 | -0.776 | -0.014 | -0.049 | -0.001 | -0.251 | 0.324 | -1.595 | 0.005 |
| H28 | -0.885 | -1.859 | -1.833 | -0.012 | -0.040 | 0.024 | -0.186 | 1.068 | -1.600 | 0.039 |
| H29 | -0.792 | -4.358 | -1.355 | 0.032 | 0.030 | -0.106 | 0.037 | 1.474 | 2.032 | 0.085 |
| H30 | -0.389 | -4.733 | 1.347 | 0.089 | 0.011 | 0.018 | 0.337 | -3.975 | 2.133 | -0.012 |

Sum of the work: 2.061 eV. Energy above the relaxed shape: 2.094 eV

## CC(=O)C[C@H](O)C(=O)CC(=O)O

| atom | x (Å) | y (Å) | z (Å) | dx (Å) | dy (Å) | dz (Å) | Fx (eV/Å) | Fy (eV/Å) | Fz (eV/Å) | work (eV) |
| --- | --- | --- | --- | --- | --- | --- | --- | --- | --- | --- |
| C1 | 2.745 | 1.889 | -1.194 | -0.058 | 0.060 | -0.100 | 3.505 | -2.639 | -0.188 | 0.171 |
| C2 | 1.530 | 1.695 | -0.486 | 0.078 | -0.021 | -0.040 | -2.963 | 2.663 | 2.593 | 0.195 |
| O3 | 1.031 | 2.503 | 0.356 | -0.003 | -0.070 | 0.046 | 1.805 | -1.327 | -1.712 | -0.004 |
| C4 | 0.755 | 0.550 | -0.778 | 0.109 | 0.068 | -0.012 | -1.726 | -6.396 | 1.529 | 0.321 |
| C5 | -0.706 | 0.594 | -0.253 | 0.080 | 0.012 | 0.005 | -2.227 | -0.926 | -0.187 | 0.095 |
| O6 | -0.830 | 0.714 | 1.215 | 0.018 | -0.001 | 0.069 | -23.800 | -28.300 | -10.238 | 0.553 |
| C7 | -1.650 | -0.738 | -0.572 | -0.087 | -0.080 | 0.095 | 4.488 | 4.281 | -7.490 | 0.722 |
| O8 | -1.688 | -0.918 | -1.830 | 0.039 | -0.002 | 0.006 | -0.483 | -0.263 | 3.260 | -0.001 |
| C9 | -2.263 | -1.540 | 0.352 | -0.145 | -0.011 | -0.086 | 3.845 | 5.315 | 9.299 | 0.708 |
| C10 | -0.990 | -2.415 | 1.261 | 0.015 | -0.274 | 0.018 | 3.141 | 6.686 | -9.986 | 0.982 |
| O11 | 0.177 | -2.309 | 0.729 | 0.053 | -0.020 | -0.126 | -3.984 | -1.851 | 2.555 | 0.248 |
| O12 | -1.347 | -2.570 | 2.402 | 0.079 | -0.017 | -0.046 | 2.491 | -3.216 | 7.009 | 0.035 |
| H13 | 3.401 | 0.899 | -0.938 | 0.017 | -0.028 | -0.033 | -1.530 | 1.827 | -0.976 | 0.022 |
| H14 | 3.326 | 2.597 | -0.622 | 0.000 | -0.104 | 0.092 | 0.162 | 1.038 | -0.998 | 0.100 |
| H15 | 2.587 | 1.890 | -2.318 | -0.093 | -0.022 | -0.144 | 0.555 | 0.548 | 1.523 | 0.141 |
| H16 | 1.197 | -0.474 | -0.345 | 0.061 | -0.095 | -0.039 | -0.236 | 2.237 | 0.368 | 0.121 |
| H17 | 0.796 | 0.019 | -1.720 | 0.149 | -0.292 | 0.124 | -0.301 | 1.138 | -1.229 | 0.265 |
| H18 | -1.146 | 1.436 | -0.977 | 0.133 | 0.006 | -0.231 | 0.109 | -1.305 | 2.339 | 0.267 |
| H19 | -0.392 | 1.234 | 1.347 | -0.035 | -0.286 | 0.000 | 24.416 | 29.321 | 8.285 | 4.620 |
| H20 | -2.933 | -0.904 | 1.072 | -0.178 | 0.043 | -0.030 | 1.514 | -1.368 | -0.958 | 0.150 |
| H21 | -2.685 | -2.280 | 0.059 | 0.017 | 0.049 | 0.073 | -5.784 | -8.351 | -4.432 | 0.416 |
| H22 | -0.397 | -2.897 | 2.814 | 0.266 | 0.059 | -0.067 | -2.997 | 0.888 | -0.364 | 0.360 |

Sum of the work: 10.489 eV. Energy above the relaxed shape: 9.365 eV